## Geometry, computed (isolated molecules, Å, at the energy minimum)

### N#Cc1cc(CO)[nH]n1, C5H5N3O

14
C5H5N3O
O 1.49 -2.19 -0.75
H 0.22 0.98 1.82
C -0.13 0.74 0.83
H 1.56 -1.48 1.22
H 0.16 -2.44 0.74
N -0.53 -0.24 -1.07
H -0.53 -0.88 -1.85
N -1.86 3.88 0.51
N -1.17 0.93 -1.19
C 0.85 -1.66 0.41
C 0.11 -0.40 0.11
H 2.20 -1.60 -0.99
C -1.45 2.83 0.24
C -0.93 1.53 -0.02

Rotational constants (GHz): 6.545, 0.851, 0.772

### C=Cc1ccccc1CC(=O)c1cccc2nccnc12, C18H14N2O

35
C18H14N2O
C -0.71 1.92 -0.68
H -0.74 -2.18 3.20
H 1.44 1.62 -2.12
C -0.36 0.77 1.55
C 1.71 2.12 1.17
C 1.33 -0.42 -2.84
N -2.34 -0.51 -0.87
C -3.02 -1.63 -0.96
H 1.13 3.04 1.09
H 3.59 1.24 0.74
C 0.86 0.71 -2.14
H -2.21 1.43 0.74
H 3.42 3.04 0.35
H 2.81 0.13 2.60
C 1.75 -0.02 2.44
C 1.03 0.94 1.72
H -1.14 2.76 1.20
C -0.33 0.68 -1.45
H 2.28 -0.37 -3.36
C -0.65 -1.63 -2.19
O -0.57 3.01 -1.18
H -3.13 -3.67 -1.69
C 1.12 -1.14 2.96
C 0.59 -1.57 -2.86
C -0.97 -0.36 2.09
H 0.92 -2.46 -3.39
H -2.04 -0.49 1.94
N -1.38 -2.78 -2.26
C 2.98 2.13 0.74
C -2.54 -2.76 -1.65
C -0.24 -1.31 2.79
C -1.12 -0.50 -1.48
C -1.17 1.76 0.76
H -3.99 -1.66 -0.48
H 1.70 -1.87 3.51

Rotational constants (GHz): 0.455, 0.296, 0.251

### C#Cc1ccc(C(=O)CN)cc1Oc1nc(CO)oc1N, C14H13N3O4

34
C14H13N3O4
H -0.61 1.73 -2.17
C -2.29 0.41 -2.16
N 2.11 0.38 0.45
C -1.69 1.80 -2.02
C -1.77 -0.69 -1.28
H 3.44 1.09 -1.12
H -1.83 2.13 -0.99
C 1.33 0.70 2.53
C 0.03 -4.75 1.84
C 1.31 -0.13 1.46
H 4.48 2.40 0.88
C 2.58 1.47 0.95
H -3.09 -2.13 -2.15
H 1.29 0.86 4.52
C -2.31 -1.97 -1.42
H 0.38 -5.55 2.45
O 3.79 1.98 -1.03
O -3.17 0.19 -2.97
O 0.68 -1.33 1.39
N 0.66 0.76 3.74
O 2.16 1.75 2.21
H -2.26 -3.99 -0.70
C -0.30 -1.48 0.45
N -2.24 2.80 -2.92
H 3.15 3.40 0.30
H -3.25 2.81 -2.83
H -2.07 2.51 -3.87
C 3.55 2.39 0.30
C -0.84 -2.77 0.33
C -0.36 -3.83 1.15
C -1.85 -2.99 -0.61
C -0.76 -0.45 -0.35
H 0.08 -0.05 3.86
H -0.33 0.53 -0.24

Rotational constants (GHz): 0.314, 0.244, 0.160